Geometry and vibrations (calculated, isolated molecules, Å, at the energy minimum):

Fc1ccncc1, C5H4FN:

11
Fc1ccncc1
F -0.556 -1.620 1.787
H 1.487 2.054 0.235
C 0.569 0.324 1.106
C 0.845 1.200 0.063
H 0.978 0.466 2.094
C -0.428 0.018 -1.406
C -0.256 -0.745 0.822
H -1.421 -1.760 -0.669
H -0.809 -0.079 -2.413
C -0.776 -0.924 -0.444
N 0.366 1.066 -1.176

Vibrational wavenumbers, cm⁻¹: 235, 395, 409, 514, 534, 669, 739, 841, 841, 854, 972, 1003, 1009, 1069, 1088, 1228, 1264, 1287, 1353, 1443, 1534, 1636, 1642, 3184, 3186, 3226, 3227
Zero-point energy: 212 kJ/mol
Entropy at 298.15 K (vibrations below 60 cm^-1 counted as 60): 300.3 J/(mol K)
Rotational constants (GHz): 6.059, 2.595, 1.817

CC(=O)N[C@H](C)[C@H]1C[C@@H]1C(=O)NC(=O)O, C9H14N2O4:

29
CC(=O)N[C@H](C)[C@H]1C[C@@H]1C(=O)NC(=O)O
H -0.207 -0.480 1.685
O 0.371 -3.233 -2.990
H -0.623 2.185 0.232
C -1.587 -0.264 -0.027
C -0.762 0.265 1.126
H 0.712 1.739 2.950
H -2.652 -0.595 1.876
H -0.853 2.506 2.698
N -0.715 -1.918 -1.496
H 3.624 1.005 -0.554
H -1.628 0.393 -0.881
H -0.337 -1.114 -1.981
C 0.120 2.327 2.246
C -0.302 -3.168 -2.001
O 0.556 0.826 -1.726
C -2.252 0.178 1.238
H -1.208 -3.890 -0.516
H 0.613 3.285 2.089
O -1.775 -2.602 0.407
H 3.031 -0.248 -1.664
H 2.076 1.477 0.944
H -2.825 1.092 1.181
C 2.912 0.786 -1.347
O -0.712 -4.216 -1.304
C -0.046 1.578 0.935
N 1.274 1.368 0.349
C 1.478 0.993 -0.936
H 3.119 1.421 -2.205
C -1.402 -1.696 -0.333

Vibrational wavenumbers, cm⁻¹: 31, 46, 60, 73, 86, 124, 128, 138, 175, 200, 206, 244, 278, 336, 358, 365, 400, 431, 456, 476, 510, 627, 643, 657, 699, 750, 765, 789, 824, 870, 899, 913, 933, 945, 962, 995, 1008, 1040, 1052, 1063, 1078, 1108, 1132, 1140, 1182, 1217, 1221, 1237, 1266, 1284, 1317, 1354, 1408, 1411, 1418, 1455, 1479, 1493, 1498, 1504, 1506, 1512, 1547, 1551, 1720, 1733, 1861, 3037, 3048, 3058, 3114, 3138, 3143, 3147, 3150, 3150, 3213, 3245, 3344, 3531, 3643
Zero-point energy: 623 kJ/mol
Entropy at 298.15 K (vibrations below 60 cm^-1 counted as 60): 527.0 J/(mol K)
Rotational constants (GHz): 0.824, 0.425, 0.306

C[Si](C)(COC(F)(F)F)n1cnc(SCc2c[nH]nn2)n1, C9H13F3N6OSSi:

34
C[Si](C)(COC(F)(F)F)n1cnc(SCc2c[nH]nn2)n1
F 0.718 -2.535 -3.225
H 2.123 -2.136 3.300
H -1.910 -0.518 2.196
C 0.078 1.791 1.434
H -1.429 -2.973 1.003
C 1.203 -1.921 -0.577
N 0.118 -0.313 1.560
C -0.387 2.364 -1.647
N -1.104 2.107 -2.762
H 2.835 -3.069 1.982
H 3.021 -1.310 2.026
S 0.592 3.438 1.158
H 0.532 1.864 -1.408
N 0.893 0.773 1.228
N -2.230 3.595 -1.751
C -1.106 0.140 1.911
H -0.726 5.086 0.146
N -1.174 1.451 1.861
C -1.122 3.327 -1.003
H -0.206 -4.150 1.475
N -2.214 2.852 -2.821
H -1.750 3.895 0.951
C 2.336 -2.132 2.231
C -0.889 4.019 0.297
H 1.651 -2.863 -0.899
H -0.913 1.442 -3.491
H -0.876 -3.060 2.684
O -0.032 -1.705 -1.301
H 1.901 -1.110 -0.792
C 0.109 -1.516 -2.615
Si 0.782 -1.923 1.256
C -0.561 -3.133 1.643
F -1.091 -1.362 -3.148
F 0.827 -0.415 -2.904

Vibrational wavenumbers, cm⁻¹: 15, 27, 28, 42, 49, 61, 67, 87, 90, 128, 139, 143, 161, 168, 173, 184, 202, 212, 249, 274, 288, 330, 362, 398, 435, 439, 446, 537, 590, 598, 622, 650, 657, 662, 688, 693, 709, 724, 730, 736, 740, 781, 784, 812, 838, 865, 876, 886, 887, 912, 989, 996, 1028, 1034, 1065, 1073, 1126, 1146, 1184, 1203, 1225, 1230, 1253, 1263, 1269, 1284, 1295, 1299, 1302, 1335, 1346, 1354, 1366, 1410, 1457, 1460, 1462, 1465, 1472, 1484, 1498, 1524, 1603, 3035, 3036, 3042, 3071, 3102, 3118, 3121, 3126, 3127, 3129, 3256, 3294, 3665
Zero-point energy: 633 kJ/mol
Entropy at 298.15 K (vibrations below 60 cm^-1 counted as 60): 657.4 J/(mol K)
Rotational constants (GHz): 0.311, 0.229, 0.153

C=CCC(C(=O)O)C(=O)O, C6H8O4:

18
C=CCC(C(=O)O)C(=O)O
H -0.422 0.852 1.900
H -1.123 -0.330 -1.724
C 0.956 -0.512 1.078
C -0.364 0.212 1.019
C 0.735 0.418 -2.331
H 2.784 -0.188 1.238
O -1.488 -1.980 0.963
O -2.701 -0.133 1.094
H 0.406 1.849 -0.162
O 1.126 -1.708 1.001
H 1.566 1.082 -2.131
O 1.974 0.340 1.224
C -1.624 -0.659 1.038
H -0.536 -2.200 0.934
C -0.302 0.343 -1.498
C -0.406 1.127 -0.228
H -1.353 1.662 -0.183
H 0.774 -0.174 -3.234

Vibrational wavenumbers, cm⁻¹: 33, 62, 77, 88, 171, 260, 271, 366, 391, 417, 441, 592, 624, 653, 686, 725, 791, 827, 852, 884, 943, 949, 1006, 1027, 1046, 1150, 1178, 1214, 1256, 1282, 1318, 1325, 1356, 1433, 1459, 1465, 1493, 1695, 1778, 1837, 3070, 3084, 3125, 3143, 3153, 3240, 3509, 3760
Zero-point energy: 368 kJ/mol
Entropy at 298.15 K (vibrations below 60 cm^-1 counted as 60): 417.7 J/(mol K)
Rotational constants (GHz): 1.558, 1.211, 0.911

CN(c1cccc2c1CCCC2)[C@H]1CS[C@H]2NCC[C@H]12, C17H24N2S:

44
CN(c1cccc2c1CCCC2)[C@H]1CS[C@H]2NCC[C@H]12
C -0.281 -1.687 -0.490
C -0.993 -1.969 0.813
C 0.229 0.901 2.685
C -1.818 -3.246 0.764
N 1.246 -0.207 0.702
S -0.398 2.565 3.168
H -0.175 2.405 -1.237
H -1.156 -4.115 0.710
H -1.480 -4.270 -1.861
C 0.334 0.849 1.144
H -2.464 -3.030 -2.602
C 1.169 -1.305 -2.857
C 1.573 -0.670 -1.687
H 0.696 4.758 1.631
H 1.734 -1.163 -3.768
H 1.601 2.568 1.233
C 0.247 4.373 -0.339
N -0.124 4.483 1.102
C 2.649 0.149 0.796
H 3.252 -0.723 0.553
H 2.447 -0.036 -1.701
H 2.946 0.972 0.135
H 2.876 0.446 1.818
C 0.657 2.281 0.757
C 0.607 2.877 -0.641
H -1.666 -1.142 1.063
H -0.248 -2.003 1.609
H -1.392 2.859 1.006
C 0.042 -2.106 -2.852
H 1.074 5.047 -0.548
H -0.599 4.688 -0.946
H -0.649 0.612 0.738
H -2.403 -3.341 1.679
H 1.209 0.754 3.136
C -2.718 -3.221 -0.461
C -0.417 3.102 1.441
H -0.280 -2.599 -3.761
H 1.545 2.781 -1.186
H -0.442 0.133 3.060
C -0.685 -2.308 -1.675
C -1.863 -3.256 -1.719
H -3.413 -4.061 -0.462
H -3.318 -2.307 -0.443
C 0.850 -0.839 -0.508

Vibrational wavenumbers, cm⁻¹: 32, 40, 48, 95, 105, 115, 140, 154, 165, 185, 232, 264, 287, 300, 313, 330, 342, 359, 426, 434, 458, 464, 489, 502, 510, 565, 584, 589, 623, 663, 680, 736, 750, 779, 789, 806, 817, 846, 857, 882, 897, 899, 916, 921, 930, 957, 967, 982, 996, 1011, 1024, 1045, 1070, 1082, 1093, 1107, 1108, 1138, 1147, 1152, 1156, 1159, 1173, 1188, 1199, 1203, 1208, 1222, 1240, 1245, 1254, 1267, 1281, 1284, 1304, 1313, 1325, 1328, 1337, 1346, 1360, 1368, 1377, 1383, 1390, 1394, 1439, 1452, 1459, 1476, 1486, 1490, 1496, 1497, 1499, 1502, 1506, 1508, 1516, 1529, 1630, 1638, 2980, 3005, 3005, 3018, 3018, 3023, 3030, 3055, 3068, 3070, 3072, 3072, 3083, 3083, 3085, 3086, 3102, 3123, 3129, 3132, 3167, 3189, 3208, 3490
Zero-point energy: 1016 kJ/mol
Entropy at 298.15 K (vibrations below 60 cm^-1 counted as 60): 562.4 J/(mol K)
Rotational constants (GHz): 0.522, 0.204, 0.178

CN(c1cccc2c1CCCC2)[C@H]1CS[C@H]2NCC[C@@H]12, C17H24N2S:

44
CN(c1cccc2c1CCCC2)[C@H]1CS[C@H]2NCC[C@@H]12
C -1.571 1.211 -1.087
C 3.173 -0.753 2.255
S -3.844 0.973 -2.385
H 2.607 -2.579 1.263
H -3.280 -2.323 0.624
C 1.494 0.214 0.613
H -1.649 0.161 -2.984
H -2.473 0.457 0.735
H 4.345 -2.361 1.430
C -2.049 1.070 -2.532
C 3.411 -1.839 1.217
H 3.019 -1.187 3.244
H 0.391 2.002 -2.811
H -2.517 -3.209 -0.711
H -1.009 -1.395 0.605
H 1.633 2.075 -1.560
H 1.790 0.793 3.944
N -0.120 1.096 -0.982
H -1.030 2.432 1.180
C 3.438 -1.211 -0.167
H 4.199 -0.426 -0.186
C 1.398 0.874 2.938
H -1.005 -1.369 -1.161
H 3.715 -1.944 -0.926
N -3.644 -1.548 -1.342
H -4.518 0.091 -0.284
C -2.314 0.122 -0.289
C 1.995 0.131 1.916
H -1.802 1.926 -3.154
C 0.563 2.138 -1.745
C 2.077 -0.617 -0.507
C -3.691 -0.143 -0.960
C -0.187 1.787 1.386
C 0.385 1.043 0.360
H -4.566 -1.948 -1.434
H 4.070 -0.130 2.327
H 1.373 -1.423 -0.733
H -1.924 2.194 -0.741
C 0.316 1.698 2.680
H -0.137 2.270 3.478
H 2.141 -0.026 -1.419
C -2.801 -2.219 -0.359
H 0.228 3.144 -1.457
C -1.630 -1.254 -0.277

Vibrational wavenumbers, cm⁻¹: 38, 41, 55, 72, 95, 117, 130, 164, 197, 209, 244, 257, 265, 305, 310, 336, 345, 358, 412, 430, 443, 454, 501, 522, 545, 574, 598, 611, 631, 659, 680, 738, 757, 782, 795, 808, 830, 843, 856, 875, 896, 903, 908, 926, 930, 957, 973, 984, 985, 992, 1024, 1054, 1059, 1086, 1093, 1105, 1108, 1115, 1131, 1141, 1158, 1167, 1174, 1184, 1190, 1197, 1209, 1222, 1230, 1240, 1244, 1249, 1278, 1294, 1301, 1303, 1315, 1317, 1324, 1356, 1360, 1371, 1376, 1380, 1381, 1390, 1394, 1441, 1454, 1473, 1479, 1482, 1496, 1498, 1499, 1502, 1504, 1506, 1516, 1526, 1629, 1640, 2944, 2961, 2963, 3015, 3019, 3021, 3025, 3028, 3060, 3070, 3071, 3082, 3084, 3085, 3088, 3095, 3097, 3126, 3131, 3138, 3167, 3184, 3200, 3557
Zero-point energy: 1015 kJ/mol
Entropy at 298.15 K (vibrations below 60 cm^-1 counted as 60): 562.2 J/(mol K)
Rotational constants (GHz): 0.589, 0.197, 0.190